# Vibrations of C[C@@H](C(N)=O)[C@@H](C(=O)O)c1nc([N+](=O)[O-])ccc1P(C)C, C12H16N3O5P (computed, gas phase, harmonic)

Frequencies (harmonic, cm-1): 30, 34, 52, 63, 65, 72, 89, 117, 127, 137, 161, 193, 196, 205, 215, 220, 234, 237, 245, 286, 302, 309, 322, 331, 342, 371, 420, 466, 505, 519, 550, 587, 597, 622, 631, 673, 692, 728, 733, 763, 768, 774, 789, 833, 836, 858, 865, 889, 895, 922, 926, 954, 973, 983, 996, 1056, 1071, 1109, 1116, 1140, 1153, 1196, 1219, 1235, 1263, 1296, 1304, 1318, 1332, 1344, 1372, 1382, 1412, 1426, 1450, 1460, 1465, 1466, 1480, 1483, 1484, 1506, 1513, 1592, 1604, 1634, 1646, 1722, 1808, 3029, 3032, 3049, 3052, 3075, 3115, 3117, 3126, 3129, 3147, 3148, 3191, 3245, 3306, 3606, 3746
Zero-point energy: 7.741 eV
Entropy at 298.15 K (vibrations below 60 cm^-1 counted as 60): 643.2 J/(mol K)
Rotational constants (GHz): 0.302, 0.263, 0.166